Conformers, computed (isolated molecules, atoms numbered as in the SMILES, hydrogens last, ±0.1 kcal/mol):

**CC(=O)NC#C[C@H]1[C@@H](SCn2ncnn2)CCC[C@@H]1C(C)(C)C**

conformer: shape | ΔE (kcal/mol)
1: C1-C2-N4-C5 -179°; C7-C8-S9-C10 -79°; C8-S9-C10-N11 -57°; S9-C10-N11-N12 -54°; C18-C19-C20-C21 158°; C6 on C7 equatorial; S9 on C8 axial; C20 on C19 equatorial; hydrogen bond N4-H···N15 2.29 Å | 0.00
2: C1-C2-N4-C5 2°; C7-C8-S9-C10 -81°; C8-S9-C10-N11 -53°; S9-C10-N11-N12 132°; C18-C19-C20-C21 -82°; C6 on C7 equatorial; S9 on C8 axial; C20 on C19 equatorial | 0.37
3: C1-C2-N4-C5 1°; C7-C8-S9-C10 -155°; C8-S9-C10-N11 73°; S9-C10-N11-N12 83°; C18-C19-C20-C21 157°; C6 on C7 axial; S9 on C8 equatorial; C20 on C19 axial | 1.19
4: C1-C2-N4-C5 0°; C7-C8-S9-C10 -45°; C8-S9-C10-N11 -71°; S9-C10-N11-N12 80°; C18-C19-C20-C21 163°; C6 on C7 axial; S9 on C8 equatorial; C20 on C19 axial | 1.95
5: C1-C2-N4-C5 0°; C7-C8-S9-C10 -42°; C8-S9-C10-N11 -72°; S9-C10-N11-N12 77°; C18-C19-C20-C21 -78°; C6 on C7 axial; S9 on C8 equatorial; C20 on C19 axial | 2.05

**O=C([C@@H]1CCS[C@@H]1Cl)N(/C=C/C1CCCC1)[C@@]12CNC[C@@H]1CCN2**

1: O1-C2-C3-C4 18°; O1-C2-N9-C10 -179°; C2-N9-C10-C11 -79°; C10-C11-C12-C13 125°; C2-N9-C17-C18 -61° | 0.00
2: O1-C2-C3-C4 22°; O1-C2-N9-C10 168°; C2-N9-C10-C11 -88°; C10-C11-C12-C13 -119°; C2-N9-C17-C18 -157° | 0.01
3: O1-C2-C3-C4 11°; O1-C2-N9-C10 162°; C2-N9-C10-C11 88°; C10-C11-C12-C13 -7°; C2-N9-C17-C18 -162° | 1.64
4: O1-C2-C3-C4 179°; O1-C2-N9-C10 -149°; C2-N9-C10-C11 66°; C10-C11-C12-C13 -8°; C2-N9-C17-C18 56° | 3.45
5: O1-C2-C3-C4 14°; O1-C2-N9-C10 -169°; C2-N9-C10-C11 121°; C10-C11-C12-C13 129°; C2-N9-C17-C18 44° | 6.37

**O=C([C@@H]1CCS[C@@H]1Cl)N(/C=C\C1CCCC1)[C@@]12CNC[C@@H]1CCN2**

1: O1-C2-C3-C4 8°; O1-C2-N9-C10 180°; C2-N9-C10-C11 79°; C10-C11-C12-C13 -118°; C2-N9-C17-C18 -174°; hydrogen bond N24-H···O1 2.29 Å | 0.00
2: O1-C2-C3-C4 9°; O1-C2-N9-C10 179°; C2-N9-C10-C11 72°; C10-C11-C12-C13 135°; C2-N9-C17-C18 -175° | 1.96
3: O1-C2-C3-C4 11°; O1-C2-N9-C10 167°; C2-N9-C10-C11 82°; C10-C11-C12-C13 9°; C2-N9-C17-C18 67°; hydrogen bond N24-H···O1 2.09 Å | 3.42
4: O1-C2-C3-C4 7°; O1-C2-N9-C10 -179°; C2-N9-C10-C11 68°; C10-C11-C12-C13 142°; C2-N9-C17-C18 -173° | 3.76
5: O1-C2-C3-C4 -1°; O1-C2-N9-C10 -163°; C2-N9-C10-C11 67°; C10-C11-C12-C13 3°; C2-N9-C17-C18 32° | 7.82

**C=C[C@@H]1CC[C@@H](S(C)(=O)=O)C1**

1: C1-C2-C3-C4 -121°; C5-C6-S7-C8 -61° | 0.00
2: C1-C2-C3-C4 -124°; C5-C6-S7-C8 -174° | 0.05
3: C1-C2-C3-C4 -4°; C5-C6-S7-C8 -62° | 0.57
4: C1-C2-C3-C4 -3°; C5-C6-S7-C8 -173° | 0.70

**CS(=O)(=O)c1ncno1**

conformer: shape; ΔE (kcal/mol)
1: C1-S2-C5-N6 0°; 0.00
2: C1-S2-C5-N6 179°; 1.58

**C=CCO/C=C/C(C)C**

conformer: shape | ΔE (kcal/mol)
1: C1-C2-C3-O4 0°; C2-C3-O4-C5 -180°; C3-O4-C5-C6 0°; C5-C6-C7-C8 119° | 0.00
2: C1-C2-C3-O4 -126°; C2-C3-O4-C5 -178°; C3-O4-C5-C6 -1°; C5-C6-C7-C8 119° | 0.11
3: C1-C2-C3-O4 -138°; C2-C3-O4-C5 76°; C3-O4-C5-C6 0°; C5-C6-C7-C8 120° | 0.80
4: C1-C2-C3-O4 2°; C2-C3-O4-C5 82°; C3-O4-C5-C6 -6°; C5-C6-C7-C8 -123° | 1.34